## Conformers (calculated, gas phase, atoms numbered as in the SMILES, hydrogens last, from a machine-learned potential, ±0.1 kcal/mol)

### COc1cc([SiH3])on1

conformer: shape | relative energy (kcal/mol)
1: C1-O2-C3-C4 -180° | 0.00
2: C1-O2-C3-C4 0° | 3.90

### COc1cc([Si](C)(C)C)on1

1: C1-O2-C3-C4 -180°; C4-C5-Si6-C7 -120° | 0.00
2: C1-O2-C3-C4 1°; C4-C5-Si6-C7 0° | 3.85

### COc1ccc(-c2cc(-c3cccs3)no2)cc1

1: C1-O2-C3-C4 180°; C5-C6-C7-C8 0°; C8-C9-C10-C11 0° | 0.00
2: C1-O2-C3-C4 180°; C5-C6-C7-C8 180°; C8-C9-C10-C11 0° | 0.18
3: C1-O2-C3-C4 180°; C5-C6-C7-C8 0°; C8-C9-C10-C11 -180° | 0.39
4: C1-O2-C3-C4 0°; C5-C6-C7-C8 0°; C8-C9-C10-C11 179° | 0.55

### COc1ccc(-c2cc(C(=O)O)no2)cc1

1: C1-O2-C3-C4 1°; C5-C6-C7-C8 180°; C8-C9-C10-O11 1°; C9-C10-O12-H23 0°; hydrogen bond O12-H···N13 2.12 Å | 0.00
2: C1-O2-C3-C4 0°; C5-C6-C7-C8 -180°; C8-C9-C10-O11 0°; C9-C10-O12-H23 180° | 0.67
3: C1-O2-C3-C4 1°; C5-C6-C7-C8 1°; C8-C9-C10-O11 0°; C9-C10-O12-H23 -180° | 0.79
4: C1-O2-C3-C4 -1°; C5-C6-C7-C8 180°; C8-C9-C10-O11 179°; C9-C10-O12-H23 180° | 1.89
5: C1-O2-C3-C4 180°; C5-C6-C7-C8 -180°; C8-C9-C10-O11 180°; C9-C10-O12-H23 -180° | 2.06